Electron affinities of radicals (calculated, isolated molecules, 298.15 K, machine-learned potential, ±2 kJ/mol)

radical	anion	electron affinity (kJ/mol)
CC(=O)NC1CO[C](C(C)=O)C1	CC(=O)NC1CO[C-](C(C)=O)C1	145
[CH2]C(=O)NC1COC(Br)C1	[CH2-]C(=O)NC1COC(Br)C1	183
[CH2]C(=O)NC1COC(C(C)=O)C1	[CH2-]C(=O)NC1COC(C(C)=O)C1	184
[CH2]C(=O)NC1CC(c2ccccc2)CO1	[CH2-]C(=O)NC1CC(c2ccccc2)CO1	185
[CH2]C(=O)C1CC(NC(C)=O)CO1	[CH2-]C(=O)C1CC(NC(C)=O)CO1	261
CC(=O)[N]C1CC(c2ccccc2)CO1	CC(=O)[N-]C1CC(c2ccccc2)CO1	284
CC(=O)[N]C1COC(C(C)=O)C1	CC(=O)[N-]C1COC(C(C)=O)C1	302
CC(=O)[N]C1COC(Br)C1	CC(=O)[N-]C1COC(Br)C1	306